## Electron affinities of radicals, computed (gas phase, 298.15 K, ±1.9 kJ/mol)

{"radical": "[NH]CC1COC(N)C1", "anion": "[NH-]CC1COC(N)C1", "electron_affinity_kj_per_mol": 126.4}